# Calculated electron affinities of radicals (gas phase, 298.15 K, from a machine-learned potential, ±2 kJ/mol)

| radical | anion | electron affinity (kJ/mol) |
| --- | --- | --- |
| O=Cc1cccc2cc([S])[nH]c12 | O=Cc1cccc2cc([S-])[nH]c12 | 252 |
| O=Cc1cccc2c1[N]C(S)=C2 | O=Cc1cccc2cc(S)[n-]c12 | 290 |
| [CH2]C(=O)OC1CC(C(F)(F)F)CO1 | [CH2-]C(=O)OC1CC(C(F)(F)F)CO1 | 210 |